Isomers (computed, isolated molecules, 298.15 K)

**C12H13FO (±0.6 kcal/mol)**

| isomer | enthalpy above the lowest of these (kcal/mol) |
| --- | --- |
| FC/C=C/[C@H]1C[C@@H]1Oc1ccccc1 | 40.0 |
| OCCC=C=CCc1ccc(F)cc1 | 36.2 |
| CO/C(=C/c1ccc(F)cc1)C1CC1 | 35.7 |
| OCCCC=C=Cc1ccc(F)cc1 | 35.4 |
| C=CO[C@H](/C=C/c1ccccc1)CF | 31.4 |
| O/C(=C\C1CC1)Cc1ccc(F)cc1 | 25.6 |
| C=C(/C=C/c1ccc(F)cc1)CCO | 19.3 |
| O=C(Cc1ccc(F)cc1)CC1CC1 | 17.1 |
| C=C(C)C[C@H](C=O)c1ccc(F)cc1 | 13.3 |
| F[C@H]1C=CCC[C@@H]1Oc1ccccc1 | 11.6 |
| CC(C)(C)c1ccc2cc(F)oc2c1 | 0.4 |
| O=C[C@H]1CC[C@@H](c2ccc(F)cc2)C1 | 0.0 |

**C18H31BrN4O (±0.3 kcal/mol)**

| isomer | enthalpy above the lowest of these (kcal/mol) |
| --- | --- |
| CC[C@H]1C[C@H]2CC[C@@H](Br)[C@H]2[C@H]1/N=N/[C@H]1C[C@H]2NCN[C@H](OC)C[C@H]21 | 2.9 |
| CC[C@H]1C[C@H]2CC[C@H](Br)[C@H]2[C@H]1/N=N/[C@H]1C[C@@H]2NCN[C@@H](OC)C[C@H]12 | 0.0 |

**C13H16O2 (±0.2 kcal/mol)**

| isomer | enthalpy above the lowest of these (kcal/mol) |
| --- | --- |
| COCCC(=O)/C=C\c1ccc(C)cc1 | 4.8 |
| COCCC(=O)/C=C/c1ccc(C)cc1 | 0.0 |

**C7H9F (±0.18 kcal/mol)**

| isomer | enthalpy above the lowest of these (kcal/mol) |
| --- | --- |
| CC#C[C@H]1C[C@H]1CF | 0.0 |
| CC#C[C@H]1C[C@@H]1CF | 0.0 |